**Calculated bonds broken and formed (isolated molecules, 298.15 K, bond dissociation enthalpies in kcal/mol, ±0.6 kcal/mol)**

COc1ccc(C(=O)CC=O)cc1 + O → COO + O=CCC(=O)c1ccccc1; broken O-C in COc1ccc(C(=O)CC=O)cc1 103.4, O-H in O 118.6; formed O-O in COO 44.1, C-H in O=CCC(=O)c1ccccc1 112.8; ΔH 222.0 - 156.9 = 65.1 kcal/mol